Computed isomers of C14H15FO3 (isolated molecules, 298.15 K, machine-learned potential, ±3 kJ/mol):

isomer: enthalpy above the lowest of these (kJ/mol)
C=C[C@@H](OC(=O)CCC(C)=O)c1ccc(F)cc1: 0
O=C(Cc1ccc(F)cc1)OC(=O)CC1CCC1: 2
C=C[C@@H](CC(C)=O)OC(=O)Cc1ccc(F)cc1: 3
C=C[C@@H](OC/C=C/c1ccc(F)cc1)OC(C)=O: 82
C=C[C@@H](OC/C=C/C(=O)OC)c1ccc(F)cc1: 122
COc1ccc(C(=O)OC(C)(C)C)c(C#CF)c1: 205